Distorted molecules: computed positions (Å) and forces (eV/Å, ±0.009); atoms in the order of the SMILES, hydrogens last

**C=C/C=C\C=C/C(=O)O**

Energy above the relaxed shape: 0.22 eV

17
positions, forces
C 0.16 -2.58 2.70 -0.58 1.81 1.42
C 0.15 -1.85 1.57 0.15 -0.81 -0.15
C -0.14 -0.46 1.54 -0.35 2.30 0.74
C -0.16 0.41 0.48 0.44 -1.55 0.27
C 0.12 -0.07 -0.86 -0.16 1.18 -1.42
C 0.13 0.71 -1.99 0.08 -1.24 1.46
C -0.13 2.14 -2.04 -0.18 0.39 -1.50
O -0.41 2.88 -1.15 -0.23 0.71 1.62
O -0.07 2.62 -3.31 0.27 -0.64 -0.08
H 0.37 -3.62 2.69 0.18 -0.72 0.06
H -0.07 -2.06 3.69 0.37 -0.94 -1.54
H 0.38 -2.34 0.63 -0.03 -0.04 0.07
H -0.33 0.04 2.52 0.11 -0.65 -0.67
H -0.35 1.46 0.63 -0.08 0.02 -0.02
H 0.33 -1.13 -1.03 -0.10 0.37 0.23
H 0.32 0.26 -2.93 0.18 -0.29 -0.58
H -0.24 3.56 -3.25 -0.06 0.10 0.09

**O=C(O)[C@H](CO)CC(F)F**

Energy above the relaxed shape: 1.39 eV

18
positions, forces
O 0.13 -1.68 -1.85 -1.87 8.35 1.99
C -0.16 -0.30 -1.51 0.97 -6.46 -2.01
O -1.08 0.42 -2.16 0.90 -1.19 0.41
C 0.54 0.49 -0.43 0.12 -0.58 -0.18
C 1.68 -0.33 0.17 0.09 -0.15 0.06
O 1.24 -1.52 0.78 0.03 0.15 0.06
C -0.43 1.07 0.60 -0.13 -0.02 0.00
C -1.20 0.05 1.41 -0.06 -0.08 0.01
F -1.94 -0.74 0.58 0.03 0.06 0.03
F -2.08 0.71 2.22 0.02 0.01 -0.03
H -1.49 -0.17 -2.80 -0.04 -0.09 -0.09
H 0.99 1.35 -0.94 -0.02 -0.02 -0.07
H 2.17 0.25 0.95 -0.01 0.03 0.01
H 2.42 -0.54 -0.61 -0.03 0.01 0.00
H 0.89 -2.07 0.07 -0.05 -0.04 -0.15
H 0.12 1.69 1.30 0.03 0.00 -0.03
H -1.17 1.70 0.11 0.00 0.01 0.01
H -0.58 -0.60 2.03 0.01 0.00 -0.01

**CC(=O)OCN(C=O)Cc1ccc(N)cc1**

Energy above the relaxed shape: 0.44 eV

30
positions, forces
C 1.95 -1.58 0.82 -0.02 0.00 0.01
C 0.77 -1.30 1.70 0.11 0.06 0.06
O 0.78 -0.67 2.72 -0.04 -0.03 -0.04
O -0.36 -1.84 1.18 -0.14 0.02 -0.01
C -1.57 -1.43 1.81 0.10 -0.14 0.10
N -1.92 -0.08 1.51 0.02 0.88 0.35
C -1.81 0.89 2.47 -0.91 4.92 -1.24
O -2.02 2.19 2.24 0.97 -6.10 0.95
C -2.19 0.30 0.13 -0.06 0.06 -0.12
C -0.94 0.52 -0.69 0.00 -0.03 0.00
C -0.06 1.56 -0.38 0.05 0.06 0.02
C 1.10 1.75 -1.11 -0.04 -0.02 0.02
C 1.41 0.92 -2.19 0.03 0.02 0.00
N 2.61 1.07 -2.89 -0.02 -0.02 -0.02
C 0.53 -0.12 -2.51 -0.03 -0.03 -0.02
C -0.63 -0.31 -1.77 -0.01 -0.02 -0.01
H 1.93 -2.61 0.48 0.01 -0.01 0.00
H 1.89 -0.93 -0.05 0.00 0.00 0.00
H 2.87 -1.37 1.37 0.00 0.00 0.00
H -2.32 -2.11 1.41 -0.01 0.03 -0.01
H -1.49 -1.54 2.89 0.00 -0.01 -0.01
H -1.55 0.49 3.45 -0.06 0.34 -0.12
H -2.79 -0.49 -0.32 0.01 -0.02 0.02
H -2.78 1.21 0.17 0.02 0.00 0.04
H -0.29 2.22 0.45 -0.02 -0.01 0.01
H 1.78 2.55 -0.85 0.00 0.01 0.00
H 2.99 2.00 -2.85 0.01 0.01 0.00
H 2.59 0.72 -3.83 0.01 0.01 0.02
H 0.76 -0.78 -3.34 0.00 0.01 0.01
H -1.29 -1.12 -2.02 0.01 0.01 0.00

**Nc1ccc(/C(=C/Br)C2CC2)cc1**

Energy above the relaxed shape: 1.17 eV

25
positions, forces
N 1.96 -2.23 -3.04 0.03 -0.01 -0.01
C 1.48 -1.39 -2.03 0.02 -0.01 0.03
C 0.40 -0.55 -2.27 -0.01 0.01 -0.02
C -0.12 0.24 -1.25 -0.03 0.03 -0.02
C 0.43 0.22 0.03 0.04 0.01 0.05
C -0.11 1.10 1.09 0.30 0.15 -0.58
C 0.76 1.73 1.90 -0.02 -0.02 -0.04
Br 0.23 2.85 3.30 -0.03 0.02 0.03
C -1.57 1.32 1.22 1.97 0.75 -1.59
C -2.18 0.44 2.16 -6.77 4.63 5.01
C -2.56 0.26 0.81 0.22 -1.41 -2.71
C 1.50 -0.64 0.27 0.00 -0.01 -0.01
C 2.03 -1.43 -0.75 -0.01 0.00 -0.02
H 1.79 -1.90 -3.97 0.00 0.00 0.01
H 2.92 -2.52 -2.92 -0.02 0.01 0.00
H -0.04 -0.51 -3.26 0.00 0.00 0.00
H -0.96 0.89 -1.46 0.02 -0.03 0.01
H 1.83 1.65 1.80 -0.01 -0.02 0.00
H -1.89 2.35 1.10 -0.09 -0.08 0.40
H -1.77 -0.18 2.84 1.84 -2.19 1.34
H -3.10 1.07 2.82 2.57 -1.85 -1.63
H -2.16 -0.66 0.42 0.06 0.12 -0.65
H -3.48 0.58 0.36 -0.13 -0.07 0.39
H 1.92 -0.70 1.26 0.00 0.00 0.01
H 2.85 -2.10 -0.54 0.01 -0.01 0.00

**O=C(O)CCC(=O)NCF**

Energy above the relaxed shape: 1.10 eV

18
positions, forces
O -1.79 0.67 -0.77 0.03 1.82 0.55
C -1.73 -0.51 -0.78 0.81 -3.30 0.09
O -2.27 -1.25 -1.74 -1.55 1.67 -2.60
C -1.00 -1.50 0.18 -1.36 3.27 1.41
C -0.34 -0.61 1.30 0.07 -3.79 0.53
C 0.95 -0.05 0.94 2.67 -0.65 -0.83
O 2.02 -0.65 1.16 -1.72 1.36 -0.26
N 0.88 1.11 0.22 1.41 0.80 1.09
C 2.04 1.76 -0.23 0.01 -5.55 -2.21
F 2.21 1.29 -1.61 0.31 0.15 0.63
H -2.66 -0.58 -2.42 0.88 -1.86 1.74
H -1.75 -2.16 0.67 0.65 0.34 -0.68
H -0.25 -2.02 -0.35 0.43 -0.66 -0.48
H -0.14 -1.34 2.10 0.19 0.35 -0.08
H -0.97 0.09 1.73 -1.61 1.49 0.32
H 0.01 1.51 -0.05 -0.66 -0.10 0.02
H 1.99 2.72 -0.43 -0.80 4.97 -0.03
H 2.95 1.46 0.24 0.25 -0.31 0.79

**N#CCC[SiH2]C1CC1**

Energy above the relaxed shape: 1.95 eV

19
positions, forces
N -2.81 -0.94 -1.08 -15.56 3.53 2.55
C -1.79 -1.15 -1.25 17.36 -4.40 -2.46
C -0.29 -1.58 -1.43 -3.72 3.24 1.85
C 0.36 -1.92 -0.14 -2.05 -1.68 2.21
Si 0.33 -0.55 1.20 0.23 -3.68 1.13
C 0.88 0.93 0.55 1.06 5.58 -2.26
C 0.42 2.35 1.11 -1.74 -1.49 -0.14
C -0.13 1.86 -0.21 -0.16 0.24 -0.92
H -0.33 -2.28 -2.15 0.18 -2.94 -2.39
H 0.09 -0.71 -1.87 1.06 1.15 -0.55
H 1.34 -2.22 -0.36 1.52 -0.33 -0.07
H -0.16 -2.88 0.31 1.02 1.87 -0.77
H -1.00 -0.41 1.76 -0.67 0.11 0.17
H 1.25 -1.04 2.28 -0.28 0.10 -0.22
H 1.86 1.04 0.07 -0.31 -0.45 0.35
H 1.07 3.26 1.06 -0.52 -1.14 0.45
H -0.37 2.20 1.90 1.46 0.87 -0.58
H 0.21 2.43 -1.12 0.01 -0.90 0.95
H -1.20 1.54 -0.37 1.12 0.31 0.72

**NC[C@H]1COOO1**

Energy above the relaxed shape: 3.06 eV

14
positions, forces
N 1.39 1.02 0.22 -0.91 0.70 4.45
C 0.43 0.86 -0.78 -1.29 -1.54 -2.29
C -0.73 0.01 -0.41 -1.45 -2.80 -1.16
C -0.35 -1.42 0.27 9.98 1.32 -13.53
O -0.94 -1.65 1.26 -6.67 -1.26 11.09
O -1.00 -0.23 1.90 -0.25 -0.10 -1.65
O -1.46 0.46 0.59 -2.16 1.98 4.59
H 2.05 1.62 -0.12 1.92 1.35 -0.66
H 1.04 1.51 1.15 0.45 -1.49 -2.62
H 0.92 0.24 -1.60 -0.62 1.44 0.47
H -0.17 1.72 -1.11 1.11 0.55 -0.59
H -1.64 -0.02 -1.20 2.57 -0.32 0.78
H 0.85 -1.42 0.27 -2.02 0.33 0.59
H -0.51 -2.15 -0.56 -0.66 -0.16 0.54

**C=C(C)C=C=CCC#N**

Energy above the relaxed shape: 1.86 eV

18
positions, forces
C -2.48 -0.84 -1.76 -2.83 -3.24 -0.88
C -1.51 -0.35 -1.08 2.99 3.23 0.63
C -0.69 0.84 -1.70 1.08 -6.53 -1.53
C -1.21 -0.79 0.27 4.74 3.85 2.29
C -0.21 -0.19 1.10 -6.94 -3.87 -5.88
C 0.70 0.36 1.73 4.29 2.29 3.24
C 2.13 -0.20 1.76 0.64 0.14 -2.39
C 3.17 0.76 1.14 -9.53 -10.07 5.58
N 3.83 1.53 0.79 7.98 9.06 -4.30
H -3.03 -1.70 -1.30 0.24 0.86 -0.63
H -2.70 -0.64 -2.80 0.00 0.33 0.22
H 0.39 0.51 -1.72 -0.94 0.35 -0.26
H -0.70 1.63 -1.12 -0.45 4.45 2.92
H -1.06 0.97 -2.69 -0.04 0.50 -0.50
H -1.76 -1.49 0.75 -1.57 -2.00 0.90
H 0.51 1.23 2.39 0.09 -0.28 -0.35
H 2.44 -0.53 2.73 0.29 0.34 0.78
H 2.14 -1.12 1.15 -0.02 0.57 0.17